Reaction enthalpies from bond strengths, computed (isolated molecules, 298.15 K, bond dissociation enthalpies in kJ/mol, ±2 kJ/mol):

C#CCSCC(C)C + O -> C#CCO + CC(C)CS; broken C-S in C#CCSCC(C)C 257, O-H in O 496; formed C-O in C#CCO 337, S-H in CC(C)CS 363; ΔH 753 - 700 = 53 kJ/mol